**Computed conformers (gas phase, atoms numbered as in the SMILES, hydrogens last, machine-learned potential, ±0.4 kJ/mol)**

**COC(=O)CC(=O)SCS(C)(=O)=O**

{"conformer": "1", "shape": "C1-O2-C3-O4 0°; O2-C3-C5-C6 178°; C3-C5-C6-O7 -85°; C5-C6-S8-C9 -175°; C6-S8-C9-S10 98°", "relative_energy_kj_per_mol": 0.0}
{"conformer": "2", "shape": "C1-O2-C3-O4 0°; O2-C3-C5-C6 -169°; C3-C5-C6-O7 81°; C5-C6-S8-C9 175°; C6-S8-C9-S10 -98°", "relative_energy_kj_per_mol": 0.1}
{"conformer": "3", "shape": "C1-O2-C3-O4 0°; O2-C3-C5-C6 -175°; C3-C5-C6-O7 83°; C5-C6-S8-C9 174°; C6-S8-C9-S10 100°", "relative_energy_kj_per_mol": 7.8}
{"conformer": "4", "shape": "C1-O2-C3-O4 -6°; O2-C3-C5-C6 -62°; C3-C5-C6-O7 108°; C5-C6-S8-C9 169°; C6-S8-C9-S10 -77°", "relative_energy_kj_per_mol": 14.0}
{"conformer": "5", "shape": "C1-O2-C3-O4 6°; O2-C3-C5-C6 68°; C3-C5-C6-O7 77°; C5-C6-S8-C9 166°; C6-S8-C9-S10 -91°", "relative_energy_kj_per_mol": 15.1}

**CC(C)(CB(O)O)N1C[C@@H](O)C[C@@H]2CCN[C@@H]21**

{"conformer": "1", "shape": "C1-C2-C4-B5 178°; C2-C4-B5-O6 42°; C4-B5-O6-H26 1°; C4-B5-O7-H27 -177°; C1-C2-N8-C9 49°; C2 on N8 equatorial; O11 on C10 axial; C14 on C13 equatorial; N16 on C17 axial; hydrogen bond O6-H···N8 2.08 Å", "relative_energy_kj_per_mol": 0.0}
{"conformer": "2", "shape": "C1-C2-C4-B5 -69°; C2-C4-B5-O6 70°; C4-B5-O6-H26 -1°; C4-B5-O7-H27 -179°; C1-C2-N8-C9 -55°; C2 on N8 equatorial; O11 on C10 axial; C14 on C13 equatorial; N16 on C17 axial; hydrogen bond O11-H···N8 2.27 Å", "relative_energy_kj_per_mol": 12.8}
{"conformer": "3", "shape": "C1-C2-C4-B5 53°; C2-C4-B5-O6 24°; C4-B5-O6-H26 179°; C4-B5-O7-H27 3°; C1-C2-N8-C9 173°; C2 on N8 equatorial; O11 on C10 axial; C14 on C13 equatorial; N16 on C17 axial; hydrogen bond O11-H···N8 2.25 Å", "relative_energy_kj_per_mol": 14.7}
{"conformer": "4", "shape": "C1-C2-C4-B5 60°; C2-C4-B5-O6 99°; C4-B5-O6-H26 0°; C4-B5-O7-H27 0°; C1-C2-N8-C9 49°; C2 on N8 equatorial; O11 on C10 axial; C14 on C13 equatorial; N16 on C17 axial; hydrogen bond O11-H···N8 2.25 Å", "relative_energy_kj_per_mol": 26.3}
{"conformer": "5", "shape": "C1-C2-C4-B5 -68°; C2-C4-B5-O6 79°; C4-B5-O6-H26 180°; C4-B5-O7-H27 0°; C1-C2-N8-C9 152°; C2 on N8 equatorial; O11 on C10 equatorial; C14 on C13 axial; N16 on C17 equatorial", "relative_energy_kj_per_mol": 36.7}

**CC(C)(CB(O)O)N1C[C@@H](O)C[C@@H]2CCN[C@H]21**

{"conformer": "1", "shape": "C1-C2-C4-B5 172°; C2-C4-B5-O6 -27°; C4-B5-O6-H26 4°; C4-B5-O7-H27 177°; C1-C2-N8-C9 78°; C2 on N8 equatorial; O11 on C10 axial; C14 on C13 equatorial; N16 on C17 equatorial; hydrogen bond O6-H···N8 1.89 Å", "relative_energy_kj_per_mol": 0.0}
{"conformer": "2", "shape": "C1-C2-C4-B5 171°; C2-C4-B5-O6 -23°; C4-B5-O6-H26 -2°; C4-B5-O7-H27 177°; C1-C2-N8-C9 74°; C2 on N8 equatorial; O11 on C10 axial; C14 on C13 equatorial; N16 on C17 equatorial; hydrogen bond O6-H···N8 1.79 Å", "relative_energy_kj_per_mol": 1.0}
{"conformer": "3", "shape": "C1-C2-C4-B5 59°; C2-C4-B5-O6 70°; C4-B5-O6-H26 -6°; C4-B5-O7-H27 -179°; C1-C2-N8-C9 -167°; C2 on N8 equatorial; O11 on C10 axial; C14 on C13 equatorial; N16 on C17 equatorial; hydrogen bond O6-H···O11 2.02 Å", "relative_energy_kj_per_mol": 12.0}
{"conformer": "4", "shape": "C1-C2-C4-B5 57°; C2-C4-B5-O6 68°; C4-B5-O6-H26 -6°; C4-B5-O7-H27 -179°; C1-C2-N8-C9 -163°; C2 on N8 equatorial; O11 on C10 axial; C14 on C13 equatorial; N16 on C17 equatorial; hydrogen bond O6-H···O11 1.99 Å", "relative_energy_kj_per_mol": 17.2}
{"conformer": "5", "shape": "C1-C2-C4-B5 -57°; C2-C4-B5-O6 71°; C4-B5-O6-H26 1°; C4-B5-O7-H27 1°; C1-C2-N8-C9 79°; C2 on N8 equatorial; O11 on C10 axial; C14 on C13 equatorial; N16 on C17 equatorial; hydrogen bond O11-H···N8 2.29 Å", "relative_energy_kj_per_mol": 37.5}

**CC(C)(CB(O)O)N1C[C@@H](O)C[C@H]2CCN[C@H]21**

{"conformer": "1", "shape": "C1-C2-C4-B5 66°; C2-C4-B5-O6 21°; C4-B5-O6-H26 0°; C4-B5-O7-H27 -178°; C1-C2-N8-C9 57°; C2 on N8 equatorial; O11 on C10 equatorial; C14 on C13 equatorial; N16 on C17 axial; hydrogen bond O6-H···N8 1.90 Å", "relative_energy_kj_per_mol": 0.0}
{"conformer": "2", "shape": "C1-C2-C4-B5 159°; C2-C4-B5-O6 -86°; C4-B5-O6-H26 -178°; C4-B5-O7-H27 -10°; C1-C2-N8-C9 -67°; hydrogen bond O7-H···N16 1.78 Å", "relative_energy_kj_per_mol": 12.4}
{"conformer": "3", "shape": "C1-C2-C4-B5 163°; C2-C4-B5-O6 73°; C4-B5-O6-H26 -179°; C4-B5-O7-H27 3°; C1-C2-N8-C9 -49°; C2 on N8 equatorial; O11 on C10 equatorial; C14 on C13 equatorial; N16 on C17 axial", "relative_energy_kj_per_mol": 16.6}
{"conformer": "4", "shape": "C1-C2-C4-B5 64°; C2-C4-B5-O6 -147°; C4-B5-O6-H26 3°; C4-B5-O7-H27 -1°; C1-C2-N8-C9 174°; hydrogen bond O7-H···N8 1.99 Å", "relative_energy_kj_per_mol": 26.3}
{"conformer": "5", "shape": "C1-C2-C4-B5 74°; C2-C4-B5-O6 20°; C4-B5-O6-H26 -3°; C4-B5-O7-H27 3°; C1-C2-N8-C9 -178°; hydrogen bond O6-H···N8 1.79 Å", "relative_energy_kj_per_mol": 29.1}

**CO[C@@]12CC[C@@H](C#C[C@@H]3CCSC3)[C@@]1([N+](=O)[O-])Cc1[nH]ccc1C2**

{"conformer": "1", "shape": "C1-O2-C3-C4 84°; C6-C14-N15-O16 140°", "relative_energy_kj_per_mol": 0.0}
{"conformer": "2", "shape": "C1-O2-C3-C4 84°; C6-C14-N15-O16 137°", "relative_energy_kj_per_mol": 5.6}
{"conformer": "3", "shape": "C1-O2-C3-C4 83°; C6-C14-N15-O16 136°", "relative_energy_kj_per_mol": 5.8}
{"conformer": "4", "shape": "C1-O2-C3-C4 82°; C6-C14-N15-O16 103°", "relative_energy_kj_per_mol": 6.8}
{"conformer": "5", "shape": "C1-O2-C3-C4 81°; C6-C14-N15-O16 95°", "relative_energy_kj_per_mol": 7.7}

**CO[C@@]12CC[C@@H](C#C[C@H]3CCSC3)[C@@]1([N+](=O)[O-])Cc1[nH]ccc1C2**

{"conformer": "1", "shape": "C1-O2-C3-C4 83°; C6-C14-N15-O16 137°", "relative_energy_kj_per_mol": 0.0}
{"conformer": "2", "shape": "C1-O2-C3-C4 83°; C6-C14-N15-O16 -43°", "relative_energy_kj_per_mol": 0.9}
{"conformer": "3", "shape": "C1-O2-C3-C4 83°; C6-C14-N15-O16 -46°", "relative_energy_kj_per_mol": 1.5}
{"conformer": "4", "shape": "C1-O2-C3-C4 82°; C6-C14-N15-O16 98°", "relative_energy_kj_per_mol": 2.5}
{"conformer": "5", "shape": "C1-O2-C3-C4 81°; C6-C14-N15-O16 -76°", "relative_energy_kj_per_mol": 4.0}